Calculated vibrations of ON/C(=C/c1cccc2ccccc12)c1ncncn1, C15H12N4O (isolated molecules, harmonic)

Frequencies (harmonic, cm-1): 26, 35, 58, 72, 101, 134, 161, 181, 205, 225, 266, 295, 332, 349, 371, 384, 424, 447, 476, 493, 521, 547, 558, 602, 622, 652, 670, 704, 742, 749, 783, 793, 805, 816, 846, 864, 878, 880, 917, 933, 976, 979, 988, 1000, 1009, 1036, 1042, 1054, 1072, 1104, 1154, 1160, 1168, 1177, 1185, 1196, 1230, 1253, 1267, 1281, 1310, 1362, 1384, 1398, 1405, 1423, 1428, 1467, 1471, 1494, 1506, 1550, 1578, 1609, 1625, 1633, 1667, 1705, 3173, 3174, 3180, 3182, 3184, 3190, 3195, 3198, 3201, 3207, 3510, 3826
Zero-point energy: 648.9 kJ/mol
Entropy at 298.15 K (vibrations below 60 cm^-1 counted as 60): 530.1 J/(mol K)
Rotational constants (GHz): 0.482, 0.309, 0.244